**Conformers, computed (isolated molecules, atoms numbered as in the SMILES, hydrogens last, machine-learned potential, ±0.4 kJ/mol)**

O/N=C/[C@](O)(C#CC1CCCCC1)c1nnns1

conformer,shape,ΔE (kJ/mol)
1,H19-O1-N2-C3 179°; N2-C3-C4-O5 4°; C3-C4-O5-H21 -8°; C3-C4-C14-N15 53°; C7 on C8 equatorial; hydrogen bond O5-H···N2 2.01 Å,0.0
2,H19-O1-N2-C3 -179°; N2-C3-C4-O5 -124°; C3-C4-O5-H21 86°; C3-C4-C14-N15 -92°; C7 on C8 equatorial; hydrogen bond O5-H···N15 2.20 Å,3.5
3,H19-O1-N2-C3 178°; N2-C3-C4-O5 141°; C3-C4-O5-H21 154°; C3-C4-C14-N15 -139°; C7 on C8 equatorial; hydrogen bond O5-H···N15 2.21 Å,10.2
4,H19-O1-N2-C3 179°; N2-C3-C4-O5 132°; C3-C4-O5-H21 89°; C3-C4-C14-N15 -88°; C7 on C8 equatorial; hydrogen bond O5-H···N15 2.16 Å,10.9

Cc1ccc([C@H](O)[C@H](O)CS(C)(=O)=O)cc1

conformer,shape,ΔE (kJ/mol)
1,C4-C5-C6-O7 15°; C5-C6-O7-H23 -174°; C5-C6-C8-O9 -178°; C6-C8-O9-H25 -171°; C6-C8-C10-S11 -175°; hydrogen bond O9-H···O13 1.94 Å,0.0
2,C4-C5-C6-O7 21°; C5-C6-O7-H23 -67°; C5-C6-C8-O9 171°; C6-C8-O9-H25 -20°; C6-C8-C10-S11 73°; hydrogen bond O7-H···O14 1.80 Å; hydrogen bond O9-H···O7 2.03 Å,7.2
3,C4-C5-C6-O7 37°; C5-C6-O7-H23 155°; C5-C6-C8-O9 -67°; C6-C8-O9-H25 57°; C6-C8-C10-S11 48°; hydrogen bond O7-H···O13 2.03 Å,7.7
4,C4-C5-C6-O7 -147°; C5-C6-O7-H23 154°; C5-C6-C8-O9 -66°; C6-C8-O9-H25 57°; C6-C8-C10-S11 48°; hydrogen bond O7-H···O13 2.03 Å,7.8
5,C4-C5-C6-O7 49°; C5-C6-O7-H23 -88°; C5-C6-C8-O9 74°; C6-C8-O9-H25 180°; C6-C8-C10-S11 -167°; hydrogen bond O7-H···O9 2.10 Å; hydrogen bond O9-H···O14 2.01 Å,11.5

Cc1ccc([C@H](O)[C@@H](O)CS(C)(=O)=O)cc1

conformer,shape,ΔE (kJ/mol)
1,C4-C5-C6-O7 48°; C5-C6-O7-H23 -167°; C5-C6-C8-O9 176°; C6-C8-O9-H25 178°; C6-C8-C10-S11 170°; hydrogen bond O7-H···O9 2.14 Å; hydrogen bond O9-H···O14 2.01 Å,0.0
2,C4-C5-C6-O7 -134°; C5-C6-O7-H23 55°; C5-C6-C8-O9 177°; C6-C8-O9-H25 -48°; C6-C8-C10-S11 167°; hydrogen bond O9-H···O7 2.15 Å,1.3
3,C4-C5-C6-O7 22°; C5-C6-O7-H23 54°; C5-C6-C8-O9 -68°; C6-C8-O9-H25 177°; C6-C8-C10-S11 169°; hydrogen bond O9-H···O13 2.00 Å,2.4
4,C4-C5-C6-O7 -161°; C5-C6-O7-H23 153°; C5-C6-C8-O9 52°; C6-C8-O9-H25 -45°; C6-C8-C10-S11 54°; hydrogen bond O7-H···O13 2.04 Å,6.8

C[C@H]1NCC[C@H]2CC[C@H]21

conformer,shape,ΔE (kJ/mol)
1,differs in other angles,0.0
2,differs in other angles,3.5
3,differs in other angles,17.1

C[C@H]1NCC[C@@H]2CC[C@H]21

conformer,shape,ΔE (kJ/mol)
1,C1 on C2 axial; C7 on C6 equatorial; C8 on C9 equatorial,0.0
2,differs in other angles,9.1

CC(C)c1cccc(O)c1C(=O)Nc1ccccc1B(O)O

conformer,shape,ΔE (kJ/mol)
1,C1-C2-C4-C5 64°; C7-C8-O9-H33 166°; C8-C10-C11-O12 43°; C10-C11-N13-C14 177°; C11-N13-C14-C15 25°; hydrogen bond O9-H···O12 1.83 Å; hydrogen bond N13-H···O21 1.93 Å,0.0
2,C1-C2-C4-C5 -98°; C7-C8-O9-H33 -169°; C8-C10-C11-O12 -114°; C10-C11-N13-C14 -178°; C11-N13-C14-C15 -137°; hydrogen bond O9-H···O21 1.97 Å,13.1
3,C1-C2-C4-C5 81°; C7-C8-O9-H33 -6°; C8-C10-C11-O12 -118°; C10-C11-N13-C14 -169°; C11-N13-C14-C15 145°,14.5
4,C1-C2-C4-C5 -73°; C7-C8-O9-H33 -160°; C8-C10-C11-O12 -60°; C10-C11-N13-C14 0°; C11-N13-C14-C15 -37°; hydrogen bond O9-H···O12 1.96 Å; hydrogen bond N13-H···O21 2.00 Å,26.9
5,C1-C2-C4-C5 -45°; C7-C8-O9-H33 -5°; C8-C10-C11-O12 -131°; C10-C11-N13-C14 172°; C11-N13-C14-C15 -151°,33.2